**Proton affinities (calculated, isolated molecules, 298.15 K, ±0.02 eV)**

**CC(C=O)O[N+](=O)[O-]**

ion formed: atom, proton affinity (eV)
CC(C=[OH+])O[N+](=O)[O-]: O, 7.827

**OCC=CC(F)F**

[OH2+]CC=CC(F)F: O, 8.090